Calculated acidities (gas phase, 298.15 K, ±0.6 kcal/mol)

c1ccc(NC2CCCCCCO2)cc1

{"ion_formed": "c1ccc([N-]C2CCCCCCO2)cc1", "atom": "N", "deprotonation_enthalpy_kcal_per_mol": 357.9}

c1ccc(NCc2cc[nH]n2)cc1

{"ion_formed": "c1ccc(NCc2cc[n-]n2)cc1", "atom": "N", "deprotonation_enthalpy_kcal_per_mol": 344.9}
{"ion_formed": "c1ccc([N-]Cc2cc[nH]n2)cc1", "atom": "N", "deprotonation_enthalpy_kcal_per_mol": 363.6}

c1ccc(NCc2ccn[nH]2)cc1

{"ion_formed": "c1ccc(NCc2ccn[n-]2)cc1", "atom": "N", "deprotonation_enthalpy_kcal_per_mol": 345.1}
{"ion_formed": "c1ccc([N-]Cc2ccn[nH]2)cc1", "atom": "N", "deprotonation_enthalpy_kcal_per_mol": 354.6}

c1ccc(Nc2cccc3c[nH]cc23)nc1

{"ion_formed": "c1ccc(Nc2cccc3c[n-]cc23)nc1", "atom": "N", "deprotonation_enthalpy_kcal_per_mol": 341.3}
{"ion_formed": "c1ccc([N-]c2cccc3c[nH]cc23)nc1", "atom": "N", "deprotonation_enthalpy_kcal_per_mol": 351.5}

c1ccc(OC2CCNCCc3cccnc32)cc1

{"ion_formed": "c1ccc(OC2CC[N-]CCc3cccnc32)cc1", "atom": "N", "deprotonation_enthalpy_kcal_per_mol": 379.4}